One bond to hydrogen stretched or pressed: computed positions (bohr) and forces (hartree/bohr, ±0.00018); atoms in the order of the SMILES, hydrogens last

| molecule | bond | relaxed length (bohr) | length (bohr) | force on H, away from its neighbour (hartree/bohr) | energy above the relaxed shape (hartree) |
| --- | --- | --- | --- | --- | --- |
| CC(C)[C@@](O)(C#N)Cc1ccc(C#N)cc1 | C3–H23 | 2.056 | 1.809 | 0.1255 | 0.0137 |
| F/C=C/c1ccc(F)cc1 | C9–H15 | 2.041 | 2.245 | -0.0550 | 0.0062 |

## CC(C)[C@@](O)(C#N)Cc1ccc(C#N)cc1

| atom | x (bohr) | y (bohr) | z (bohr) | Fx (hartree/bohr) | Fy (hartree/bohr) | Fz (hartree/bohr) |
| --- | --- | --- | --- | --- | --- | --- |
| C1 | 5.067 | -3.422 | 3.379 | 0.0004 | 0.0007 | 0.0000 |
| C2 | 2.758 | -1.745 | 3.769 | 0.0014 | -0.0015 | -0.0006 |
| C3 | 0.894 | -2.992 | 5.574 | 0.0894 | -0.0733 | -0.0300 |
| C4 | 1.539 | -1.042 | 1.225 | 0.0004 | 0.0001 | 0.0001 |
| O5 | 3.444 | 0.152 | -0.217 | -0.0002 | 0.0000 | -0.0001 |
| C6 | 0.679 | -3.375 | -0.079 | -0.0002 | -0.0005 | -0.0004 |
| N7 | -0.058 | -5.174 | -1.077 | 0.0002 | 0.0004 | 0.0002 |
| C8 | -0.754 | 0.727 | 1.569 | 0.0005 | -0.0002 | 0.0005 |
| C9 | -1.747 | 1.720 | -0.898 | -0.0001 | 0.0002 | -0.0004 |
| C10 | -0.831 | 3.986 | -1.894 | 0.0001 | -0.0001 | 0.0004 |
| C11 | -1.677 | 4.878 | -4.212 | 0.0003 | 0.0007 | -0.0002 |
| C12 | -3.466 | 3.493 | -5.564 | 0.0001 | -0.0002 | 0.0001 |
| C13 | -4.352 | 4.405 | -7.958 | -0.0005 | 0.0004 | -0.0013 |
| N14 | -5.066 | 5.145 | -9.891 | 0.0004 | -0.0004 | 0.0011 |
| C15 | -4.400 | 1.225 | -4.590 | 0.0000 | 0.0001 | 0.0000 |
| C16 | -3.539 | 0.355 | -2.274 | 0.0001 | 0.0002 | 0.0000 |
| H17 | 6.423 | -2.550 | 2.109 | 0.0002 | -0.0001 | 0.0000 |
| H18 | 5.985 | -3.764 | 5.190 | -0.0001 | 0.0000 | -0.0001 |
| H19 | 4.514 | -5.246 | 2.597 | -0.0001 | -0.0002 | 0.0000 |
| H20 | 3.373 | 0.062 | 4.559 | 0.0000 | 0.0002 | 0.0000 |
| H21 | 0.105 | -4.708 | 4.743 | 0.0018 | -0.0007 | -0.0001 |
| H22 | 1.875 | -3.533 | 7.301 | 0.0013 | -0.0013 | -0.0010 |
| H23 | -0.470 | -1.899 | 6.040 | -0.0944 | 0.0765 | 0.0314 |
| H24 | 2.722 | 0.694 | -1.797 | 0.0000 | -0.0001 | 0.0001 |
| H25 | -2.239 | -0.287 | 2.565 | -0.0004 | -0.0002 | 0.0004 |
| H26 | -0.119 | 2.285 | 2.760 | 0.0001 | 0.0002 | 0.0000 |
| H27 | 0.544 | 5.068 | -0.836 | -0.0001 | -0.0001 | -0.0002 |
| H28 | -0.968 | 6.636 | -4.973 | -0.0003 | -0.0005 | 0.0002 |
| H29 | -5.787 | 0.165 | -5.647 | 0.0000 | 0.0000 | 0.0000 |
| H30 | -4.256 | -1.407 | -1.531 | -0.0002 | -0.0003 | 0.0001 |

## F/C=C/c1ccc(F)cc1

| atom | x (bohr) | y (bohr) | z (bohr) | Fx (hartree/bohr) | Fy (hartree/bohr) | Fz (hartree/bohr) |
| --- | --- | --- | --- | --- | --- | --- |
| F1 | 4.151 | -5.353 | 3.700 | -0.0002 | 0.0004 | -0.0002 |
| C2 | 2.741 | -4.058 | 2.037 | 0.0003 | -0.0003 | 0.0000 |
| C3 | 2.022 | -1.700 | 2.504 | 0.0001 | 0.0001 | 0.0006 |
| C4 | 0.456 | -0.202 | 0.773 | -0.0005 | 0.0004 | -0.0004 |
| C5 | -1.269 | -1.318 | -0.889 | 0.0003 | -0.0004 | 0.0002 |
| C6 | -2.688 | 0.136 | -2.546 | 0.0001 | 0.0004 | 0.0004 |
| C7 | -2.391 | 2.734 | -2.504 | -0.0003 | 0.0023 | -0.0007 |
| F8 | -3.775 | 4.152 | -4.088 | -0.0001 | -0.0003 | -0.0001 |
| C9 | -0.739 | 3.915 | -0.862 | 0.0045 | 0.0509 | 0.0004 |
| C10 | 0.677 | 2.430 | 0.775 | 0.0003 | 0.0016 | 0.0005 |
| H11 | 2.324 | -5.138 | 0.357 | 0.0000 | -0.0001 | 0.0002 |
| H12 | 2.666 | -0.822 | 4.236 | 0.0000 | 0.0000 | -0.0004 |
| H13 | -1.544 | -3.342 | -0.858 | 0.0000 | 0.0000 | -0.0001 |
| H14 | -4.034 | -0.709 | -3.826 | 0.0000 | 0.0002 | -0.0002 |
| H15 | -0.563 | 6.153 | -0.876 | -0.0046 | -0.0548 | 0.0000 |
| H16 | 1.983 | 3.326 | 2.066 | 0.0000 | -0.0002 | -0.0001 |